Enthalpies of homolysis, computed (isolated molecules, 298.15 K, ±2 kJ/mol)

CCc1ccnc(C(C)C)c1:

| bond | radicals formed | enthalpy of homolysis (kJ/mol) |
| --- | --- | --- |
| C-C | C[CH]c1cc(CC)ccn1 + [CH3] (methyl radical) | 323 |
| C-C | [CH3] (methyl radical) + [CH2]c1ccnc(C(C)C)c1 | 329 |
| C-H | CCc1ccnc([C](C)C)c1 + [H] (hydrogen atom) | 363 |
| C-H | C[CH]c1ccnc(C(C)C)c1 + [H] (hydrogen atom) | 368 |
| C-C | CCc1c[c]ncc1 + C[CH]C (isopropyl radical) | 409 |
| C-H | [CH2]Cc1ccnc(C(C)C)c1 + [H] (hydrogen atom) | 426 |
| C-C | [CH2]C (ethyl radical) + CC(C)c1c[c]ccn1 | 427 |
| C-H | [CH2]C(C)c1cc(CC)ccn1 + [H] (hydrogen atom) | 427 |
| C-H | CCc1c[c]nc(C(C)C)c1 + [H] (hydrogen atom) | 447 |
| C-H | CCc1[c]c(C(C)C)ncc1 + [H] (hydrogen atom) | 471 |
| C-H | CCc1[c]cnc(C(C)C)c1 + [H] (hydrogen atom) | 475 |

COCNC(=O)C(N)CO:

| bond | radicals formed | enthalpy of homolysis (kJ/mol) |
| --- | --- | --- |
| C-C | COCNC(=O)[CH]N + [CH2]O | 334 |
| C-O | C[O] (methoxy radical) + [CH2]NC(=O)C(N)CO | 342 |
| C-O | [CH3] (methyl radical) + NC(CO)C(=O)NC[O] | 353 |
| C-C | COCN[C]=O + N[CH]CO | 354 |
| C-N | COCNC(=O)[CH]CO + [NH2] (amino radical) | 355 |
| C-H | COCNC(=O)[C](N)CO + [H] (hydrogen atom) | 366 |
| C-H | CO[CH]NC(=O)C(N)CO + [H] (hydrogen atom) | 394 |
| C-H | COCNC(=O)C(N)[CH]O + [H] (hydrogen atom) | 403 |
| C-O | [CH2]C(N)C(=O)NCOC + [OH] (hydroxyl radical) | 407 |
| C-H | [CH2]OCNC(=O)C(N)CO + [H] (hydrogen atom) | 411 |
| C-N | [CH2]OC + [NH]C(=O)C(N)CO | 415 |
| C-N | COC[NH] + NC([C]=O)CO | 419 |
| N-H | COCNC(=O)C([NH])CO + [H] (hydrogen atom) | 427 |
| O-H | COCNC(=O)C(N)C[O] + [H] (hydrogen atom) | 448 |
| N-H | COC[N]C(=O)C(N)CO + [H] (hydrogen atom) | 471 |

O=C(O)c1cocc1CO:

| bond | radicals formed | enthalpy of homolysis (kJ/mol) |
| --- | --- | --- |
| C-H | O=C(O)c1cocc1[CH]O + [H] (hydrogen atom) | 349 |
| C-O | [CH2]c1cocc1C(=O)O + [OH] (hydroxyl radical) | 355 |
| O-H | [O]Cc1cocc1C(=O)O + [H] (hydrogen atom) | 449 |
| C-O | O=[C]c1cocc1CO + [OH] (hydroxyl radical) | 463 |
| C-C | O=C(O)c1[c]coc1 + [CH2]O | 463 |
| O-H | [O]C(=O)c1cocc1CO + [H] (hydrogen atom) | 469 |
| C-C | O=[C]O + OCc1[c]coc1 | 490 |
| C-H | O=C(O)c1[c]occ1CO + [H] (hydrogen atom) | 504 |
| C-H | O=C(O)c1co[c]c1CO + [H] (hydrogen atom) | 506 |

CC(=O)Oc1cc2cccc(C(=O)O)c2[nH]1:

| bond | radicals formed | enthalpy of homolysis (kJ/mol) |
| --- | --- | --- |
| C-O | C[C]=O (acetyl radical) + [O]c1cc2cccc(C(=O)O)c2[nH]1 | 250 |
| C-C | [CH3] (methyl radical) + O=[C]Oc1cc2cccc(C(=O)O)c2[nH]1 | 396 |
| N-H | CC(=O)OC1=Cc2cccc(C(=O)O)c2[N]1 + [H] (hydrogen atom) | 406 |
| C-H | [CH2]C(=O)Oc1cc2cccc(C(=O)O)c2[nH]1 + [H] (hydrogen atom) | 410 |
| C-O | CC([O])=O + O=C(O)c1cccc2c[c][nH]c12 | 442 |
| C-O | CC(=O)Oc1cc2cccc([C]=O)c2[nH]1 + [OH] (hydroxyl radical) | 461 |
| O-H | CC(=O)Oc1cc2cccc(C([O])=O)c2[nH]1 + [H] (hydrogen atom) | 465 |
| C-C | CC(=O)Oc1cc2ccc[c]c2[nH]1 + O=[C]O | 468 |
| C-H | CC(=O)Oc1cc2[c]ccc(C(=O)O)c2[nH]1 + [H] (hydrogen atom) | 474 |
| C-H | CC(=O)Oc1cc2c[c]cc(C(=O)O)c2[nH]1 + [H] (hydrogen atom) | 474 |
| C-H | CC(=O)Oc1cc2cc[c]c(C(=O)O)c2[nH]1 + [H] (hydrogen atom) | 478 |
| C-H | CC(=O)Oc1[c]c2cccc(C(=O)O)c2[nH]1 + [H] (hydrogen atom) | 505 |